**Calculated conformers (isolated molecules, atoms numbered as in the SMILES, hydrogens last, from a machine-learned potential, ±0.4 kJ/mol)**

CCC/C=C\COP(=O)(OC)OC

| conformer | shape | ΔE (kJ/mol) |
| --- | --- | --- |
| 1 | C1-C2-C3-C4 68°; C2-C3-C4-C5 -110°; C4-C5-C6-O7 110°; C5-C6-O7-P8 88°; C6-O7-P8-O9 -36° | 0.00 |
| 2 | C1-C2-C3-C4 -67°; C2-C3-C4-C5 107°; C4-C5-C6-O7 -107°; C5-C6-O7-P8 174°; C6-O7-P8-O9 56° | 1.27 |
| 3 | C1-C2-C3-C4 176°; C2-C3-C4-C5 115°; C4-C5-C6-O7 117°; C5-C6-O7-P8 -103°; C6-O7-P8-O9 173° | 1.41 |
| 4 | C1-C2-C3-C4 60°; C2-C3-C4-C5 105°; C4-C5-C6-O7 -121°; C5-C6-O7-P8 165°; C6-O7-P8-O9 -43° | 3.45 |
| 5 | C1-C2-C3-C4 178°; C2-C3-C4-C5 109°; C4-C5-C6-O7 122°; C5-C6-O7-P8 -179°; C6-O7-P8-O9 -51° | 4.74 |

CC(C)N1CCCCSC1

| conformer | shape | ΔE (kJ/mol) |
| --- | --- | --- |
| 1 | C1-C2-N4-C5 -179° | 0.00 |
| 2 | C1-C2-N4-C5 -180° | 8.78 |
| 3 | C1-C2-N4-C5 -55° | 9.49 |
| 4 | C1-C2-N4-C5 66° | 10.89 |
| 5 | C1-C2-N4-C5 66° | 12.88 |